**Electron affinities of radicals, computed (gas phase, 298.15 K, from a machine-learned potential, ±1.9 kJ/mol)**

radical: anion; electron affinity (kJ/mol)
CCC[C](O)C(=O)O: CCC[C-](O)C(=O)O; 116.9
CCCC(O)C([O])=O: CCCC(O)C(=O)[O-]; 385.0